Computed conformers (isolated molecules, atoms numbered as in the SMILES, hydrogens last, ±0.1 kcal/mol)

CO/C(CC(=O)O)=N\CP(C)C

conformer	shape	energy above the lowest (kcal/mol)
1	C1-O2-C3-C4 3°; O2-C3-C4-C5 171°; C3-C4-C5-O6 -171°; C4-C5-O7-H18 -3°; C3-N8-C9-P10 -100°; hydrogen bond O7-H···N8 1.67 Å	0.00
2	C1-O2-C3-C4 -4°; O2-C3-C4-C5 173°; C3-C4-C5-O6 -174°; C4-C5-O7-H18 -1°; C3-N8-C9-P10 -89°; hydrogen bond O7-H···N8 1.66 Å	0.87
3	C1-O2-C3-C4 1°; O2-C3-C4-C5 -179°; C3-C4-C5-O6 180°; C4-C5-O7-H18 0°; C3-N8-C9-P10 -172°; hydrogen bond O7-H···N8 1.65 Å	1.48
4	C1-O2-C3-C4 1°; O2-C3-C4-C5 -178°; C3-C4-C5-O6 180°; C4-C5-O7-H18 0°; C3-N8-C9-P10 -172°; hydrogen bond O7-H···N8 1.68 Å	2.43
5	C1-O2-C3-C4 -12°; O2-C3-C4-C5 77°; C3-C4-C5-O6 5°; C4-C5-O7-H18 -178°; C3-N8-C9-P10 -99°	2.68

CC#C/N=C\C=C/C(C)C

conformer	shape	energy above the lowest (kcal/mol)
1	N4-C5-C6-C7 180°; C6-C7-C8-C9 119°	0.00
2	N4-C5-C6-C7 -180°; C6-C7-C8-C9 -63°	3.16
3	N4-C5-C6-C7 178°; C6-C7-C8-C9 -63°	3.17

CC#C/N=C\C=C\C(C)C

conformer	shape	energy above the lowest (kcal/mol)
1	N4-C5-C6-C7 180°; C6-C7-C8-C9 -119°	0.00
2	N4-C5-C6-C7 -178°; C6-C7-C8-C9 3°	0.08
3	N4-C5-C6-C7 -179°; C6-C7-C8-C9 -121°	0.09
4	N4-C5-C6-C7 -4°; C6-C7-C8-C9 -119°	3.07
5	N4-C5-C6-C7 -6°; C6-C7-C8-C9 -122°	3.54